Bond dissociation enthalpies (calculated, isolated molecules, 298.15 K, some bonds left out, machine-learned potential, ±0.5 kcal/mol):

**CN(C)CCc1cccc(O)c1**

bond	radicals formed	bond dissociation enthalpy (kcal/mol)
C-N	methyl radical, [CH3] + C[N]CCc1cccc(O)c1	77.5
C-N	C[N]C + [CH2]Cc1cccc(O)c1	79.5
C-C	[CH2]N(C)C + [CH2]c1cccc(O)c1	69.0
C-C	[CH2]CN(C)C + Oc1c[c]ccc1	102.5
C-O	CN(C)CCc1c[c]ccc1 + hydroxyl radical, [OH]	111.3
C-H	[CH2]N(C)CCc1cccc(O)c1 + hydrogen atom, [H]	91.9
C-H	CN(C)[CH]Cc1cccc(O)c1 + hydrogen atom, [H]	92.2
C-H	CN(C)C[CH]c1cccc(O)c1 + hydrogen atom, [H]	87.5
C-H	CN(C)CCc1[c]ccc(O)c1 + hydrogen atom, [H]	113.6
C-H	CN(C)CCc1c[c]cc(O)c1 + hydrogen atom, [H]	112.6
C-H	CN(C)CCc1cc[c]c(O)c1 + hydrogen atom, [H]	113.5
O-H	CN(C)CCc1cccc([O])c1 + hydrogen atom, [H]	87.1
C-H	CN(C)CCc1[c]c(O)ccc1 + hydrogen atom, [H]	113.2

**CC(C)(C)c1nnon1**

bond	radicals formed	bond dissociation enthalpy (kcal/mol)
C-C	tert-butyl radical, C[C](C)C + [c]1nnon1	113.4
C-H	[CH2]C(C)(C)c1nnon1 + hydrogen atom, [H]	103.9

**ClCC1CCN1**

bond	radicals formed	bond dissociation enthalpy (kcal/mol)
C-Cl	chlorine atom, [Cl] + [CH2]C1CCN1	84.9
C-C	[CH2]Cl + [CH]1CCN1	86.8
C-H	Cl[CH]C1CCN1 + hydrogen atom, [H]	97.6
C-H	ClC[C]1CCN1 + hydrogen atom, [H]	90.3
C-H	ClCC1[CH]CN1 + hydrogen atom, [H]	101.8
C-H	ClCC1C[CH]N1 + hydrogen atom, [H]	94.3
N-H	ClCC1CC[N]1 + hydrogen atom, [H]	95.2